**Calculated geometry (isolated molecules, Å, at the energy minimum)**

C1CC([C@H]2C[C@@H]2C2CCC2)C1, C11H18:

29
C1CC([C@H]2C[C@@H]2C2CCC2)C1
C -2.23 0.78 3.08
C -1.59 -0.61 2.87
C -1.33 -0.22 1.40
C -0.07 -0.67 0.73
C -0.05 -1.95 -0.06
C 0.04 -0.62 -0.77
C 1.32 -0.20 -1.41
C 1.54 1.29 -1.74
C 2.27 0.86 -3.03
C 1.56 -0.51 -2.91
C -1.47 1.26 1.82
H -2.03 1.30 4.02
H -3.30 0.76 2.90
H -2.20 -1.49 3.07
H -0.65 -0.69 3.41
H -2.19 -0.51 0.79
H 0.84 -0.43 1.27
H 0.84 -2.55 -0.03
H -0.98 -2.50 -0.13
H -0.86 -0.30 -1.29
H 2.16 -0.57 -0.82
H 0.58 1.77 -1.97
H 2.07 1.90 -1.02
H 2.10 1.44 -3.93
H 3.34 0.76 -2.86
H 0.62 -0.51 -3.45
H 2.12 -1.41 -3.16
H -0.49 1.67 2.08
H -1.97 1.95 1.14

Rotational constants (GHz): 2.720, 0.501, 0.445

C1CC([C@@H]2C[C@@H]2C2CCC2)C1, C11H18:

29
C1CC([C@@H]2C[C@@H]2C2CCC2)C1
C -2.95 -1.54 1.03
C -3.06 -0.08 0.54
C -1.54 -0.10 0.28
C -0.75 1.13 0.57
C -0.44 2.13 -0.51
C 0.67 1.31 0.09
C 1.37 0.26 -0.72
C 2.15 -0.85 0.02
C 3.22 -0.77 -1.08
C 2.69 0.64 -1.43
C -1.44 -1.30 1.25
H -3.13 -2.24 0.22
H -3.55 -1.84 1.89
H -3.73 0.14 -0.29
H -3.29 0.59 1.37
H -1.36 -0.44 -0.74
H -0.95 1.55 1.55
H -0.50 3.18 -0.28
H -0.75 1.87 -1.51
H 1.32 1.84 0.77
H 0.69 -0.19 -1.44
H 2.53 -0.47 0.97
H 1.65 -1.80 0.20
H 4.27 -0.86 -0.79
H 3.01 -1.48 -1.89
H 2.65 0.94 -2.48
H 3.22 1.41 -0.86
H -0.75 -2.10 1.01
H -1.24 -0.95 2.26

Rotational constants (GHz): 2.070, 0.628, 0.522

FC(F)CSc1nnn[nH]1, C3H4F2N4S:

14
FC(F)CSc1nnn[nH]1
F 2.65 -1.17 0.00
C 1.63 -0.90 0.86
F 2.08 -1.15 2.11
C 1.28 0.57 0.78
S 0.68 1.06 -0.85
C -0.93 0.43 -0.72
N -1.46 -0.24 0.28
N -2.74 -0.52 -0.09
N -3.00 -0.05 -1.26
N -1.87 0.56 -1.68
H 0.80 -1.56 0.64
H 2.18 1.16 0.96
H 0.53 0.80 1.53
H -1.83 1.01 -2.57

Rotational constants (GHz): 2.388, 0.659, 0.573